Geometry and vibrations, computed (isolated molecules, Å, at the energy minimum)

C=C/C=C(\C=O)C(=O)[C@H]1CO1, C8H8O3:

Vibrational wavenumbers, cm⁻¹: 29, 55, 99, 126, 154, 195, 223, 258, 289, 341, 396, 403, 475, 554, 611, 665, 738, 873, 887, 901, 934, 955, 968, 993, 1021, 1039, 1065, 1097, 1163, 1169, 1229, 1256, 1286, 1317, 1353, 1396, 1444, 1457, 1525, 1616, 1662, 1728, 1755, 2989, 3117, 3147, 3148, 3176, 3220, 3220, 3249
Zero-point energy: 3.904 eV
Entropy at 298.15 K (vibrations below 60 cm^-1 counted as 60): 433.4 J/(mol K)
Rotational constants (GHz): 1.804, 0.752, 0.597

19
C=C/C=C(\C=O)C(=O)[C@H]1CO1
C -3.4476 -1.1206 -0.3999
C -2.3468 -0.8234 0.3065
C -1.0620 -0.7237 -0.3500
C 0.1301 -0.4144 0.2116
C 0.3132 -0.1764 1.6677
O -0.5565 0.2330 2.4046
C 1.3166 -0.4155 -0.6944
O 1.3853 -1.1108 -1.6873
C 2.4249 0.5567 -0.4282
C 2.0962 1.9895 -0.4166
O 2.3935 1.2977 0.7903
H -3.3979 -1.2816 -1.4689
H -4.4143 -1.2043 0.0738
H -2.3987 -0.6440 1.3693
H -1.0471 -0.9445 -1.4130
H 1.2997 -0.4477 2.0687
H 3.4027 0.2426 -0.7691
H 1.0616 2.2908 -0.5242
H 2.8471 2.6964 -0.7409

CN(/C=C/Oc1ccccc1)C[C@H]1CO1, C12H15NO2:

Vibrational wavenumbers, cm⁻¹: 22, 37, 46, 79, 85, 125, 183, 229, 251, 258, 277, 304, 348, 385, 421, 427, 487, 512, 552, 600, 612, 634, 704, 767, 790, 797, 828, 841, 868, 896, 906, 941, 955, 980, 980, 997, 1016, 1044, 1095, 1098, 1103, 1129, 1140, 1157, 1160, 1170, 1175, 1187, 1243, 1247, 1274, 1288, 1322, 1330, 1353, 1354, 1361, 1401, 1454, 1461, 1475, 1491, 1493, 1520, 1530, 1534, 1638, 1650, 1723, 2990, 3040, 3083, 3093, 3111, 3132, 3138, 3176, 3183, 3190, 3192, 3204, 3206, 3210, 3214
Zero-point energy: 6.813 eV
Entropy at 298.15 K (vibrations below 60 cm^-1 counted as 60): 501.0 J/(mol K)
Rotational constants (GHz): 1.296, 0.243, 0.222

30
CN(/C=C/Oc1ccccc1)C[C@H]1CO1
C 2.3120 -1.6347 -0.4270
N 1.6160 -1.6377 0.8436
C 0.2619 -1.3306 0.7992
C -0.4786 -1.1745 -0.3032
O -1.8519 -1.0855 -0.1728
C -2.4705 -0.0755 -0.8579
C -1.7923 1.0027 -1.4155
C -2.5154 1.9881 -2.0855
C -3.8963 1.9075 -2.1930
C -4.5632 0.8252 -1.6215
C -3.8576 -0.1660 -0.9580
C 2.3399 -1.0136 1.9373
C 2.5690 0.4626 1.7602
C 3.7332 1.1193 2.3483
O 3.6927 0.8271 0.9493
H 3.3513 -1.9070 -0.2612
H 1.8528 -2.3699 -1.0865
H 2.2896 -0.6559 -0.9205
H -0.2304 -1.2736 1.7623
H -0.1019 -1.1987 -1.3163
H -0.7199 1.0816 -1.3175
H -1.9866 2.8248 -2.5201
H -4.4489 2.6762 -2.7130
H -5.6391 0.7514 -1.6964
H -4.3580 -1.0135 -0.5121
H 3.3083 -1.5058 2.0393
H 1.7739 -1.1817 2.8559
H 1.6831 1.0604 1.5697
H 4.4409 0.5266 2.9152
H 3.6862 2.1709 2.5977

N#Cc1ccc(CO/C=C/C2CCC2)cc1, C14H15NO:

Vibrational wavenumbers, cm⁻¹: 22, 26, 45, 79, 95, 121, 132, 191, 200, 248, 294, 313, 360, 406, 407, 422, 439, 501, 548, 553, 587, 652, 674, 710, 736, 784, 814, 826, 831, 845, 859, 914, 937, 949, 961, 973, 991, 995, 996, 1039, 1040, 1050, 1106, 1129, 1183, 1195, 1203, 1204, 1220, 1231, 1250, 1255, 1256, 1271, 1283, 1297, 1306, 1318, 1336, 1350, 1394, 1409, 1445, 1481, 1491, 1498, 1517, 1548, 1615, 1662, 1704, 2281, 3030, 3049, 3053, 3058, 3068, 3096, 3114, 3117, 3133, 3167, 3176, 3196, 3201, 3210, 3215
Zero-point energy: 6.998 eV
Entropy at 298.15 K (vibrations below 60 cm^-1 counted as 60): 511.0 J/(mol K)
Rotational constants (GHz): 0.753, 0.277, 0.227

31
N#Cc1ccc(CO/C=C/C2CCC2)cc1
N 5.3894 -1.6831 1.8895
C 4.2334 -1.6511 1.8243
C 2.8022 -1.6097 1.7429
C 2.1379 -2.3455 0.7599
C 0.7540 -2.3009 0.6826
C 0.0227 -1.5229 1.5763
C -1.4852 -1.5034 1.5307
O -2.0188 -1.8432 0.2681
C -1.9278 -0.8925 -0.7039
C -1.3377 0.3030 -0.6353
C -1.3281 1.2483 -1.7822
C 0.0268 1.8276 -2.2639
C -0.6902 3.1674 -2.5336
C -1.7956 2.7091 -1.5587
C 0.6930 -0.7865 2.5505
C 2.0764 -0.8277 2.6425
H 2.7083 -2.9444 0.0653
H 0.2337 -2.8618 -0.0801
H -1.8587 -0.5256 1.8468
H -1.8785 -2.2552 2.2139
H -2.4197 -1.2338 -1.6046
H -0.8236 0.6229 0.2633
H -1.8652 0.8191 -2.6306
H 0.7195 1.9142 -1.4261
H 0.5270 1.3253 -3.0892
H -0.1570 4.0864 -2.3038
H -1.0619 3.2173 -3.5559
H -1.5730 3.0248 -0.5386
H -2.8310 2.9505 -1.7891
H 0.1307 -0.1719 3.2417
H 2.5969 -0.2568 3.3972